Isomers (calculated, gas phase, 298.15 K)

**C7H10N2O3 (±2 kJ/mol)**

isomer: ΔH relative to the lowest isomer listed (kJ/mol)
CC(=O)[C@H]1C(=O)NC(=O)[C@@H]1CN: 0
CC(=O)C[C@H](NCC#N)C(=O)O: 101
COC(=O)[C@H]1COCN[C@@H]1C#N: 159
C#CCNC(=O)[C@H](N)OC(C)=O: 198

**C11H16O4 (±1 kJ/mol)**

COC[C@H](O)[C@@H](O)COc1ccccc1: 0
COC[C@H](O)[C@H](O)COc1ccccc1: 1

**C4H4N2O (±0.7 kJ/mol)**

N#C/C=C\C=N\O: 0
N#C/C=C/C=N/O: 1
N#C/C=C\C=N/O: 5
N#C/C=C/C=N\O: 6

**C3H8N2 (±0.6 kJ/mol)**

C/N=C(/C)N: 0
C/N=C(\C)N: 6

**C7H7NO2 (±1.9 kJ/mol)**

C=C[C@H]1C(=O)OC[C@@H]1C#N: 0
O=CN1C[C@H]1c1ccco1: 113
c1coc(C2=NOCC2)c1: 156

**C8H14F3NO3 (±3 kJ/mol)**

C[C@H](COC(F)(F)F)OC(=O)CN(C)C: 0
C[C@H](CN(C)C)OC(=O)COC(F)(F)F: 6

**C9H17N (±0.8 kJ/mol)**

N[C@H]1CCCC[C@@H]1C1CC1: 0
N[C@H]1CCCC[C@H]1C1CC1: 6

**C10H13BrN2O2S (±1.1 kJ/mol)**

CO/C(=C/c1ncon1)[C@H]1CCS[C@H](Br)C1: 0
CO/C(=C/c1ncon1)[C@H]1CCS[C@@H](Br)C1: 7
CO/C(=C\c1ncon1)[C@H]1CCS[C@H](Br)C1: 20
CO/C(=C\c1ncon1)[C@H]1CCS[C@@H](Br)C1: 29